## Conformers of CCC1=C[C@H](CC#N)C1 (computed, isolated molecules, atoms numbered as in the SMILES, hydrogens last, ±0.4 kJ/mol)

| conformer | shape | relative energy (kJ/mol) |
| --- | --- | --- |
| 1 | C1-C2-C3-C4 121°; C4-C5-C6-C7 -51° | 0.0 |
| 2 | C1-C2-C3-C4 122°; C4-C5-C6-C7 -169° | 0.4 |
| 3 | C1-C2-C3-C4 -121°; C4-C5-C6-C7 -168° | 0.6 |
| 4 | C1-C2-C3-C4 -123°; C4-C5-C6-C7 -51° | 1.3 |